Enthalpies of isomers (calculated, gas phase, 298.15 K)

**C6H10O4S (±0.009 eV)**

isomer	ΔH relative to the lowest isomer listed (eV)
C[S@@](=O)C(=O)/C=C\[C@@H](O)CO	0.000
C[S@@](=O)C(=O)/C=C\[C@H](O)CO	0.018
C[S@@](=O)C(=O)/C=C/[C@@H](O)CO	0.071
C[S@@](=O)C(=O)/C=C/[C@H](O)CO	0.080

**C13H23N3O (±0.012 eV)**

isomer	ΔH relative to the lowest isomer listed (eV)
O=C(NC1CCC1)[C@@]12CCC[C@H]1NCCCN2	0.000
O=C(NC1CCC1)[C@@]12CCC[C@@H]1NCCCN2	0.180

**C8H12O3S (±0.01 eV)**

isomer	ΔH relative to the lowest isomer listed (eV)
C[S@@](=O)/C(O)=C/C(=O)CC1CC1	0.000
C[S@@](=O)/C(O)=C\C(=O)CC1CC1	0.019

**C8H15NO (±0.009 eV)**

isomer	ΔH relative to the lowest isomer listed (eV)
NC/C=C/OCC1CCC1	0.000
NC/C=C\OCC1CCC1	0.078

**C4H12NP (±0.013 eV)**

isomer	ΔH relative to the lowest isomer listed (eV)
C[C@@H](N)P(C)C	0.000
CP(C)CCN	0.046
CC[P@@H]CCN	0.359
CCC[P@@H]CN	0.407

**C8H14N8OSi (±0.012 eV)**

isomer	ΔH relative to the lowest isomer listed (eV)
C[Si](C)(C)c1n[nH]c(/N=C/n2nnnc2CO)n1	0.000
C[Si](C)(C)c1n[nH]c(/N=C\n2nnnc2CO)n1	0.271

**C10H12OS (±0.01 eV)**

isomer	ΔH relative to the lowest isomer listed (eV)
Cc1ccc(C/C(O)=C/S)cc1	0.000
Cc1ccc(C/C(O)=C\S)cc1	0.186

**C11H16 (±0.02 eV)**

isomer	ΔH relative to the lowest isomer listed (eV)
Cc1cccc(C(C)(C)C)c1	0.000
CC(C)(C)Cc1ccccc1	0.002
Cc1ccc(C(C)(C)C)cc1	0.003
CCc1ccc(C(C)C)cc1	0.051
CCCCc1cccc(C)c1	0.080
CCCc1cccc(CC)c1	0.081
CCCCc1ccc(C)cc1	0.086
CCC(CC)c1ccccc1	0.118
CC(C)CCc1ccccc1	0.123
CCCCCc1ccccc1	0.186
CC#C/C=C\C=C\C(C)(C)C	2.526
C=CC/C=C/C=C/C1CCC1	2.712